Electron affinities of radicals (calculated, gas phase, 298.15 K, machine-learned potential, ±1.8 kJ/mol)

radical	anion	electron affinity (kJ/mol)
CN1CCC([O])C1	CN1CCC([O-])C1	185.9